**Computed isomers (gas phase, 298.15 K)**

C9H15NO3 (±1 kJ/mol):

isomer,relative enthalpy (kJ/mol)
CC(C)(C)/C(O)=C\C(=O)CC(N)=O,62
CC(C)(C)/C(O)=C/C(=O)CC(N)=O,0

C7H13NO2S (±0.9 kJ/mol):

isomer,relative enthalpy (kJ/mol)
CS[C@@H]1C[C@H](N(C)C)OC1=O,5
CS[C@@H]1C[C@@H](N(C)C)OC1=O,0

C7H17N3O (±0.9 kJ/mol):

isomer,relative enthalpy (kJ/mol)
CO[C@@H]1CCC[C@H](N)[C@@H]1NN,10
CO[C@@H]1CCC[C@@H](N)[C@@H]1NN,3
CO[C@@H]1CCC[C@H](N)[C@H]1NN,2
CO[C@@H]1CCC[C@@H](N)[C@H]1NN,0

C21H33N2P (±1.4 kJ/mol):

isomer,relative enthalpy (kJ/mol)
CP(C)c1cc(CCC[C@@]23CCCC[C@@H]2NCNC3)c2c(c1)CC2,3
CP(C)c1cc(CCC[C@@]23CCCC[C@H]2NCNC3)c2c(c1)CC2,0

C15H15N3O4S2 (±4 kJ/mol):

isomer,relative enthalpy (kJ/mol)
CC#CCC(C)(C)c1nsc([C@@H](C=O)Oc2cc([N+](=O)[O-])cs2)n1,373
COc1ccc(S(=O)(=O)N[C@@H]2S[C@H]2CC(=O)c2ccccc2)nn1,89
C[C@@H](c1coc(S(=O)(=O)C[C@@H](O)c2ccccc2)n1)c1cnns1,65
O=C[C@@H]1C[C@@H]2SCC[C@]2(S(=O)(=O)c2nccc3ncncc23)CO1,0

C5H9NS (±1.4 kJ/mol):

isomer,relative enthalpy (kJ/mol)
CSC1=C[C@@H]1CN,223
C#CCNCSC,190
C#CCSCCN,169
NCC=C=CCS,151
C=CN[C@@H](S)C=C,107
C=CCC(=S)CN,101
C=C/C(CS)=N/C,91
N/C(=C\S)C1CC1,89
CCCSCC#N,9
C=C(C)CC(N)=S,3
CSC[C@@H](C)C#N,0